Bond lengths and angles, calculated (isolated molecules, atoms numbered as in the SMILES, hydrogens last)

O=[N+]([O-])[C@@H]1C[C@@H]1[N+](=O)[O-]

bond: length (Å)
- O1=N2: 1.220
- N2-O3: 1.219
- N2-C4: 1.468
- C4-C5: 1.504
- C5-C6: 1.478
- C6-N7: 1.480
- N7=O8: 1.216
- N7-O9: 1.220
- C6-C4: 1.499

angle: value (degrees)
- O1-N2-O3: 126.1
- O1-N2-C4: 117.8
- O3-N2-C4: 116.1
- N2-C4-C5: 117.8
- N2-C4-C6: 118.8
- C5-C4-C6: 59.0
- C4-C5-C6: 60.4
- C5-C6-N7: 119.4
- C5-C6-C4: 60.7
- N7-C6-C4: 119.5
- C6-N7-O8: 118.2
- C6-N7-O9: 115.4
- O8-N7-O9: 126.4

O=[N+]([O-])[C@@H]1C[C@H]1[N+](=O)[O-]

bond: length (Å)
- O1=N2: 1.222
- N2-O3: 1.218
- N2-C4: 1.466
- C4-C5: 1.492
- C5-C6: 1.492
- C6-N7: 1.466
- N7=O8: 1.218
- N7-O9: 1.222
- C6-C4: 1.500

angle: value (degrees)
- O1-N2-O3: 126.0
- O1-N2-C4: 117.5
- O3-N2-C4: 116.6
- N2-C4-C5: 117.9
- N2-C4-C6: 115.6
- C5-C4-C6: 59.8
- C4-C5-C6: 60.3
- C5-C6-N7: 117.9
- C5-C6-C4: 59.8
- N7-C6-C4: 115.7
- C6-N7-O8: 116.5
- C6-N7-O9: 117.5
- O8-N7-O9: 126.0

O=C[C@@H]1CO[C@H](ON=O)C1

bond: length (Å)
- O1=C2: 1.206
- C2-C3: 1.505
- C3-C4: 1.544
- C4-O5: 1.429
- O5-C6: 1.388
- C6-O7: 1.431
- O7-N8: 1.439
- N8=O9: 1.166
- C6-C10: 1.518
- C10-C3: 1.544

angle: value (degrees)
- O1-C2-C3: 124.3
- C2-C3-C4: 110.6
- C2-C3-C10: 111.3
- C4-C3-C10: 103.1
- C3-C4-O5: 106.6
- C4-O5-C6: 107.2
- O5-C6-O7: 111.0
- O5-C6-C10: 105.7
- O7-C6-C10: 107.0
- C6-O7-N8: 108.8
- O7-N8-O9: 110.6
- C6-C10-C3: 103.4

O=C1C=CC[C@@H](Br)C1

bond: length (Å)
- O1=C2: 1.214
- C2-C3: 1.475
- C3=C4: 1.340
- C4-C5: 1.502
- C5-C6: 1.516
- C6-Br7: 1.951
- C6-C8: 1.514
- C8-C2: 1.519

angle: value (degrees)
- O1-C2-C3: 121.9
- O1-C2-C8: 121.6
- C3-C2-C8: 116.4
- C2-C3-C4: 121.6
- C3-C4-C5: 123.4
- C4-C5-C6: 110.3
- C5-C6-Br7: 109.9
- C5-C6-C8: 111.4
- Br7-C6-C8: 110.2
- C6-C8-C2: 110.7

C=C[C@@H]1SCC[C@H]2[C@@H]([N+](=O)[O-])C[C@@H](C=O)N[C@@]12C#CN

bond: length (Å)
- C1=C2: 1.331
- C2-C3: 1.511
- C3-S4: 1.806
- S4-C5: 1.804
- C5-C6: 1.518
- C6-C7: 1.531
- C7-C8: 1.535
- C8-N9: 1.506
- N9=O10: 1.222
- N9-O11: 1.220
- C8-C12: 1.518
- C12-C13: 1.527
- C13-C14: 1.506
- C14=O15: 1.205
- C13-N16: 1.443
- N16-C17: 1.459
- C17-C18: 1.482
- C18#C19: 1.208
- C19-N20: 1.358
- C17-C3: 1.555
- C17-C7: 1.550

angle: value (degrees)
- C1-C2-C3: 126.2
- C2-C3-S4: 113.8
- C2-C3-C17: 111.7
- S4-C3-C17: 112.7
- C3-S4-C5: 97.2
- S4-C5-C6: 111.5
- C5-C6-C7: 113.2
- C6-C7-C8: 111.2
- C6-C7-C17: 113.2
- C8-C7-C17: 107.0
- C7-C8-N9: 108.6
- C7-C8-C12: 113.1
- N9-C8-C12: 111.4
- C8-N9-O10: 116.2

C#Cc1nc(N(O)C(C)(C)C)cs1

bond: length (Å)
- C1#C2: 1.206
- C2-C3: 1.420
- C3:N4: 1.309
- N4:C5: 1.366
- C5-N6: 1.414
- N6-O7: 1.435
- N6-C8: 1.499
- C8-C9: 1.525
- C8-C10: 1.524
- C8-C11: 1.524
- C5:C12: 1.371
- C12:S13: 1.707
- S13:C3: 1.723

angle: value (degrees)
- C1-C2-C3: 178.1
- C2-C3-N4: 124.2
- C2-C3-S13: 120.9
- N4-C3-S13: 114.9
- C3-N4-C5: 110.2
- N4-C5-N6: 118.4
- N4-C5-C12: 115.7
- N6-C5-C12: 125.8
- C5-N6-O7: 105.9
- C5-N6-C8: 116.5
- O7-N6-C8: 107.4
- N6-C8-C9: 111.0
- N6-C8-C10: 109.2
- N6-C8-C11: 106.8